**Calculated reaction energies (gas phase, 298.15 K, ±0.04 eV)**

| reaction | type | ΔH (eV) |
| --- | --- | --- |
| O=C(CB(O)O)CC(O)c1ccncc1 + ClCl = O=C(CB(O)O)CC(O)c1ccnc(Cl)c1 + Cl | chlorination of the aromatic ring | -1.281 |
| O=C(CB(O)O)CC(O)c1ccncc1 + ClCl = O=C(CB(O)O)CC(O)c1ccncc1Cl + Cl | chlorination of the aromatic ring | -1.271 |
| O=C(CB(O)O)CC(O)c1ccncc1 + C#N = N#CC(O)(CB(O)O)CC(O)c1ccncc1 | addition of hydrogen cyanide to the carbonyl group | -0.290 |
| O=C(CB(O)O)CC(O)c1ccncc1 + CN = CN=C(CB(O)O)CC(O)c1ccncc1 + O | imine formation with methylamine | -0.033 |
| O=C(CB(O)O)CC(O)c1ccncc1 + C = CCB(O)O + O=CCC(O)c1ccncc1 | exchange of groups with methane | 0.644 |
| O=C(CB(O)O)CC(O)c1ccncc1 + NO = ON=C(CB(O)O)CC(O)c1ccncc1 + O | oxime formation | -0.427 |
| O=C(CB(O)O)CC(O)c1ccncc1 + O[N+](=O)[O-] = O=C(CB(O)O)CC(O)c1ccnc([N+](=O)[O-])c1 + O | nitration of the aromatic ring with nitric acid | -1.189 |
| O=C(CB(O)O)CC(O)c1ccncc1 = O=C(CB(O)O)CC(=O)c1ccncc1 + [H][H] | loss of hydrogen from the alcohol | 0.717 |